## Geometry of O=CC[C@H](C[N+](=O)[O-])c1ccccc1, C10H11NO3, computed (gas phase, Å, at the energy minimum)

Rotational constants (GHz): 1.055, 0.506, 0.411

25
O=CC[C@H](C[N+](=O)[O-])c1ccccc1
O -2.029 3.141 0.714
C -1.880 2.275 1.544
C -1.017 1.060 1.359
C -0.374 0.957 -0.021
C -1.384 0.797 -1.166
N -2.067 -0.528 -1.125
O -1.792 -1.343 -1.988
O -2.855 -0.719 -0.205
C 0.704 -0.102 -0.077
C 1.942 0.199 -0.643
C 2.941 -0.763 -0.725
C 2.711 -2.046 -0.242
C 1.480 -2.359 0.321
C 0.483 -1.393 0.406
H -2.384 2.349 2.522
H -1.622 0.185 1.602
H -0.235 1.106 2.123
H 0.093 1.922 -0.230
H -2.164 1.548 -1.099
H -0.879 0.836 -2.125
H 2.125 1.198 -1.018
H 3.896 -0.511 -1.163
H 3.486 -2.797 -0.304
H 1.292 -3.355 0.696
H -0.471 -1.656 0.844